Calculated positions (Å), a relaxed molecule. Atoms in the order of the SMILES, hydrogens last

**COC[SiH2]c1ccccc1**

Angles: C1–O2–C3 112°, O2–C3–Si4 108°, C3–Si4–C5 111°, Si4–C5–C6 121°, Si4–C5–C10 121°, C6–C5–C10 118°, C5–C6–C7 121°, C6–C7–C8 120°, C7–C8–C9 120°, C8–C9–C10 120°, C5–C10–C9 121°

atom x y z
C1 -0.035 -3.366 -1.297
O2 0.327 -2.004 -1.264
C3 1.336 -1.755 -0.297
Si4 1.732 0.085 -0.314
C5 0.269 1.094 0.238
C6 0.382 2.000 1.299
C7 -0.707 2.758 1.715
C8 -1.933 2.621 1.074
C9 -2.066 1.724 0.018
C10 -0.975 0.968 -0.396
H11 0.829 -3.994 -1.536
H12 -0.444 -3.685 -0.333
H13 -0.790 -3.486 -2.068
H14 0.995 -2.062 0.701
H15 2.236 -2.343 -0.522
H16 2.851 0.328 0.622
H17 2.150 0.455 -1.682
H18 1.331 2.115 1.808
H19 -0.600 3.454 2.536
H20 -2.781 3.210 1.394
H21 -3.018 1.614 -0.482
H22 -1.090 0.268 -1.213